# Tautomers, computed (gas phase, 298.15 K, ±0.6 kcal/mol)

tautomer A: tautomer B; ΔH (A to B) (kcal/mol); ΔG (A to B) (kcal/mol)
CC(=O)CCC(=O)C(=O)CCO: CC(=O)C=CC(O)C(O)=CCO; 23.7; 23.5
CC(=O)CCC(=O)C(=O)CCO: CC(O)=CC=C(O)C(O)=CCO; 21.8; 22.7
CC(=O)CCC(=O)C(=O)CCO: CC(O)=CCC(=O)C(=O)CCO; 11.4; 11.6
CC(=O)CCC(=O)C(=O)CCO: C=C(O)C=CC(O)C(O)=CCO; 33.9; 35.0
CC(=O)CCC(=O)C(=O)C[Si](C)(C)C: CC(O)=CC=C(O)C(=O)C[Si](C)(C)C; 7.6; 8.9
CC(=O)CCC(=O)C(=O)C[Si](C)(C)C: CC(=O)C=CC(=O)C(O)C[Si](C)(C)C; 16.8; 17.0
CC(=O)CCC(=O)C(=O)C[Si](C)(C)C: CC(=O)CCC(=O)C(O)=C[Si](C)(C)C; 5.4; 5.5
CC(=O)CCC(=O)C(=O)C[Si](C)(C)C: C=C(O)CCC(=O)C(O)=C[Si](C)(C)C; 17.7; 18.8
CC(=O)NCC(=O)C(=O)CCc1ccccc1: CC(O)=NCC(O)=C(O)C=Cc1ccccc1; 25.5; 25.9
CC(=O)NCC(=O)C(=O)CCc1ccccc1: CC(=O)NC=C(O)C(O)C=Cc1ccccc1; 16.2; 16.6
CC(=O)NCC(=O)C(=O)CCc1ccccc1: C=C(O)NCC(=O)C(O)=CCc1ccccc1; 28.7; 29.5
CC(=O)NCC(=O)C(=O)CCc1ccccc1: CC(O)=NCC(=O)C(O)C=Cc1ccccc1; 22.3; 22.6